## Bird cut from copper, Cu44, calculated

Root-mean-square spreads of the atoms along three axes (Å): as cut 4.3 × 2.8 × 1.4, relaxed 2.8 × 2.2 × 1.7

Energy released: 16.1 eV, error not measured

---

## Bird cut from diamond, C24H32, heated, 1.5 ps at each temperature

| temperature (K) | bonds left from before heating | pieces | outcome |
| --- | --- | --- | --- |
| 300 | 100% | 1 | holds its shape |
| 700 | 100% | 1 | holds its shape |
| 1100 | 100% | 1 | holds its shape |
| 1600 | 100% | 1 | holds its shape |
| 2200 | 100% | 1 | holds its shape |

---

## Bird cut from silver, Ag36

Root-mean-square spreads of the atoms along three axes (Å): as cut 3.9 × 3.3 × 1.4, relaxed 2.8 × 2.5 × 1.7

Energy released: 12.7 eV, error not measured